Computed molecules in contact (gas phase, best geometry found, against the relaxed molecules far apart, ±0.004 eV)

pair	energy gained on contact (eV)	closest contact
C=CC/N=N/C with acetylene, C#C	0.121	N···H 2.36 Å
CSSC[SiH3] with hydrogen sulfide, S	0.157	H···H 2.71 Å
CB(C)CCCl with hydrogen cyanide, C#N	0.169	Cl···H 2.59 Å
O[C@@H](S)C(F)F with chloroform, ClC(Cl)Cl	0.198	O···H 2.28 Å
CN(C)[C@@H]1CS1 with acetaldehyde, CC=O	0.232	H···O 2.38 Å
formaldehyde, C=O with N-methylacetamide, CNC(C)=O	0.244	O···H 2.68 Å
F[C@@H]1CN1 with hydrogen cyanide, C#N	0.262	N···H 2.13 Å
water, O with tetrahydrofuran, C1CCOC1	0.302	H···O 1.85 Å
methylammonium, C[NH3+] with chlorine, ClCl	0.304	H···Cl 2.35 Å
C=C/C=N/C=C with N-methylacetamide, CNC(C)=O	0.337	N···H 2.05 Å
O[C@@H](S)CF with ethylene oxide, C1CO1	0.346	H···O 1.82 Å
OC[C@@H](Br)CCl with trimethylamine, CN(C)C	0.421	H···N 1.82 Å